**Computed bond strengths (isolated molecules, 298.15 K, machine-learned potential, ±0.4 kcal/mol)**

CSc1nnc(F)[nH]1:

bond: radicals formed; bond dissociation enthalpy (kcal/mol)
C-S: [CH3] (methyl radical) + Fc1nnc([S])[nH]1; 67.8
C-S: C[S] + Fc1nn[c][nH]1; 93.5
C-F: CSc1nn[c][nH]1 + [F] (fluorine atom); 128.5
C-H: [CH2]Sc1nnc(F)[nH]1 + [H] (hydrogen atom); 96.6
N-H: CSC1=NN=C(F)[N]1 + [H] (hydrogen atom); 86.5

CSc1nnc[nH]1:

C-S: [CH3] (methyl radical) + [S]c1nnc[nH]1; 68.2
C-S: C[S] + [c]1nnc[nH]1; 93.6
C-H: [CH2]Sc1nnc[nH]1 + [H] (hydrogen atom); 96.3
C-H: CSc1nn[c][nH]1 + [H] (hydrogen atom); 118.3
N-H: CSC1=NN=C[N]1 + [H] (hydrogen atom); 92.0